## Geometry and vibrations (computed, gas phase, Å, at the energy minimum)

### C[Si](C)(C)[C@@]1(CCO)CC[C@@H](NC(=O)N[C@@H]2CCCOCC2)C1, C17H34N2O3Si

Frequencies (harmonic, cm-1): 15, 25, 32, 48, 55, 72, 81, 87, 102, 108, 119, 126, 144, 151, 162, 166, 174, 183, 207, 221, 224, 232, 239, 263, 266, 282, 294, 317, 338, 349, 364, 370, 394, 396, 414, 451, 458, 468, 479, 525, 548, 562, 631, 659, 681, 693, 694, 703, 751, 763, 766, 775, 785, 835, 842, 844, 856, 862, 866, 868, 876, 915, 918, 941, 942, 954, 968, 987, 1026, 1034, 1048, 1055, 1076, 1085, 1093, 1103, 1116, 1128, 1133, 1143, 1163, 1184, 1202, 1220, 1221, 1222, 1229, 1240, 1258, 1268, 1278, 1287, 1288, 1292, 1296, 1304, 1314, 1327, 1333, 1337, 1341, 1347, 1356, 1363, 1385, 1388, 1395, 1406, 1412, 1418, 1424, 1455, 1456, 1459, 1462, 1469, 1469, 1470, 1472, 1477, 1482, 1495, 1498, 1502, 1504, 1506, 1512, 1518, 1531, 1549, 1751, 2988, 2993, 2996, 3001, 3009, 3016, 3023, 3025, 3026, 3027, 3029, 3030, 3043, 3044, 3046, 3054, 3063, 3072, 3077, 3089, 3094, 3096, 3103, 3104, 3105, 3107, 3109, 3115, 3124, 3124, 3126, 3604, 3613, 3854
Zero-point energy: 1324 kJ/mol
Entropy at 298.15 K (vibrations below 60 cm^-1 counted as 60): 743.4 J/(mol K)
Rotational constants (GHz): 0.591, 0.077, 0.074

57
C17H34N2O3Si
C -0.892 -1.646 0.180
H 2.561 2.910 2.020
H -0.110 2.188 -0.198
H 1.384 0.715 1.356
H 2.077 -0.772 0.686
C 0.541 0.188 -0.536
H -0.932 -3.157 2.402
C -3.501 -6.084 1.480
H 2.120 1.147 -3.007
H -0.122 1.769 -1.909
H 0.818 -0.445 -1.386
C -1.871 -3.703 2.296
C 2.382 2.117 -2.571
H -4.779 -4.725 2.458
O -2.653 -6.037 2.612
H 0.224 3.834 -4.264
C 3.826 4.483 -0.557
C 1.896 2.145 -1.110
C 1.847 3.608 1.582
H -4.065 -7.010 1.585
H -4.469 -2.771 1.240
C 0.430 1.642 -0.981
H -0.965 -5.315 3.393
N -0.706 -0.290 0.033
C 0.827 5.082 -0.832
H 1.008 5.442 -1.844
Si 2.096 3.827 -0.262
H -1.914 -4.007 0.192
H 2.235 4.187 -3.155
C -2.443 -3.383 0.913
C -4.471 -4.909 1.428
H 4.016 4.678 -1.613
H -2.548 -3.368 3.087
O 0.009 -2.455 0.037
O 0.491 3.169 -3.627
C -1.539 -5.177 2.479
H 3.978 5.419 -0.016
H -2.906 -6.158 0.562
H 3.478 1.511 0.345
H -5.367 -5.221 0.889
H -1.527 0.242 -0.204
H 4.581 3.775 -0.209
C 2.726 1.076 -0.316
H -0.179 4.660 -0.811
H -4.194 -3.598 -0.275
H 0.843 3.252 1.817
C 1.909 3.206 -3.513
H -2.749 -1.304 0.936
H 0.841 5.945 -0.163
H 3.475 2.167 -2.572
H -0.916 -5.503 1.636
H 3.268 0.449 -1.029
C 1.711 0.222 0.437
N -2.180 -2.012 0.500
H 1.977 4.571 2.081
H 2.370 3.042 -4.492
C -3.946 -3.619 0.787

### C[Si](C)(C)[C@@]1(CCO)CC[C@@H](NC(=O)N[C@H]2CCCOCC2)C1, C17H34N2O3Si

Frequencies (harmonic, cm-1): 21, 25, 32, 47, 61, 79, 88, 97, 104, 125, 133, 144, 147, 159, 166, 177, 186, 192, 200, 208, 213, 227, 247, 253, 275, 294, 319, 338, 346, 360, 373, 394, 436, 452, 462, 466, 481, 497, 512, 568, 580, 610, 636, 677, 682, 695, 697, 742, 754, 759, 761, 764, 781, 786, 821, 843, 858, 860, 871, 887, 901, 902, 909, 931, 950, 958, 970, 992, 1006, 1033, 1040, 1057, 1058, 1090, 1095, 1105, 1118, 1125, 1140, 1145, 1160, 1180, 1196, 1216, 1219, 1220, 1237, 1254, 1265, 1276, 1285, 1287, 1292, 1294, 1296, 1298, 1307, 1313, 1316, 1339, 1349, 1354, 1362, 1373, 1391, 1399, 1403, 1405, 1410, 1418, 1426, 1432, 1459, 1460, 1461, 1470, 1472, 1477, 1478, 1489, 1490, 1492, 1500, 1502, 1503, 1506, 1515, 1521, 1523, 1558, 1726, 2992, 3008, 3009, 3012, 3016, 3024, 3024, 3026, 3026, 3027, 3033, 3041, 3043, 3050, 3064, 3077, 3078, 3083, 3084, 3091, 3094, 3100, 3101, 3103, 3105, 3107, 3108, 3109, 3111, 3111, 3117, 3598, 3603, 3709
Zero-point energy: 1328 kJ/mol
Entropy at 298.15 K (vibrations below 60 cm^-1 counted as 60): 729.4 J/(mol K)
Rotational constants (GHz): 0.524, 0.090, 0.087

57
C17H34N2O3Si
C -1.135 2.188 -2.131
Si -2.184 3.656 1.042
O -0.266 1.162 -2.577
H 0.584 3.225 -1.459
H 1.015 -6.989 0.893
C 1.971 -4.582 -2.430
H 1.235 -6.530 -2.972
H 2.152 -2.475 1.346
H 1.643 -0.292 1.846
C 1.235 -3.662 -0.128
H 0.257 -3.575 -0.604
H 3.228 -4.147 -0.732
C -2.448 3.081 2.805
H -1.090 0.751 0.022
H -0.710 1.180 1.688
H 2.277 -4.962 1.217
H -4.583 3.628 0.473
C 1.264 -4.863 0.812
H -3.832 2.105 0.002
H 2.895 -4.861 -2.937
H 1.261 1.239 -0.617
H -2.044 1.768 -1.693
H 1.798 2.023 2.252
O 0.496 -1.136 -0.931
C 1.155 -5.834 -2.137
N 1.512 -0.154 0.857
C 1.029 1.149 0.442
H -3.614 3.544 -0.996
H 0.591 -4.675 1.652
H 1.396 -3.972 -3.131
H -2.698 2.020 2.847
C -0.470 3.181 -1.170
H 2.557 -2.734 -1.535
H -1.173 5.844 1.657
C -3.687 3.186 0.032
H -2.912 5.993 1.412
H -0.868 4.181 -1.372
H -1.433 2.722 -3.033
N 1.389 -2.461 0.688
H -0.186 0.450 -1.929
O 1.585 -6.532 -0.979
H -0.215 -6.157 -0.061
H -1.834 5.904 0.024
C 1.094 -1.243 0.134
H 0.387 3.825 2.092
C -0.464 1.392 0.641
C -0.601 2.891 0.349
H 0.096 -5.578 -2.026
C 2.327 -3.745 -1.201
C 0.643 3.467 1.092
H -1.565 3.242 3.426
H 2.649 2.566 0.814
H 1.049 4.321 0.550
C -2.005 5.520 1.031
C 0.854 -6.183 0.179
H -3.273 3.632 3.259
C 1.667 2.308 1.204